# Acidities, calculated (gas phase, 298.15 K, machine-learned potential, ±1.9 kJ/mol)

## O=C(CCl)CCO

ion formed: atom, deprotonation enthalpy (kJ/mol)
O=C([CH-]Cl)CCO: C, 1454.3
O=C([CH-]CO)CCl: C, 1460.0
O=C(CCl)CC[O-]: O, 1504.1

## O=C(CO)CC(O)S

O=C(CO)CC(O)[S-]: S, 1397.2
O=C(CO)CC([O-])S: O, 1417.9
O=C([CH-]O)CC(O)S: C, 1435.7
O=C([CH-]C(O)S)CO: C, 1442.6

## O=C(CS)CCO

O=C(C[S-])CCO: S, 1416.7
O=C([CH-]S)CCO: C, 1446.0
O=C([CH-]CO)CS: C, 1463.2
O=C(CS)CC[O-]: O, 1508.7

## CC(=O)CC(O)CC=O

CC(=O)CC(O)[CH-]C=O: C, 1454.6
CC(=O)[CH-]C(O)CC=O: C, 1466.3
[CH2-]C(=O)CC(O)CC=O: C, 1468.0
CC(=O)CC([O-])CC=O: O, 1495.4

## CC(C)(C)C(O)CC=O

CC(C)(C)C(O)[CH-]C=O: C, 1470.2
CC(C)(C)C([O-])CC=O: O, 1520.5

## CC(C)C(O)CC=O

CC(C)C(O)[CH-]C=O: C, 1476.5
CC(C)C([O-])CC=O: O, 1524.6